Reaction energies (computed, gas phase, 298.15 K, machine-learned potential, ±3 kJ/mol)

reaction: type, ΔH (kJ/mol), ΔG (kJ/mol)
Cc1ccc(C(C)(N)O)c([N+](=O)[O-])c1 + O ⇌ Cc1ccc(C(C)(N)O)cc1 + O[N+](=O)[O-]: reverse of the nitration of the aromatic ring with nitric acid, 111.2, 102.6
C=C(N)c1ccc(C)cc1 + O ⇌ Cc1ccc(C(C)(N)O)cc1: reverse of the loss of water, -46.9, 0.8
Cc1ccc(C(C)(N)O)c(Cl)c1 + Cl ⇌ Cc1ccc(C(C)(N)O)cc1 + ClCl: reverse of the chlorination of the aromatic ring, 115.1, 110.6
CC(N)O + Cc1ccc(C)cc1 ⇌ Cc1ccc(C(C)(N)O)cc1 + C: reverse of the exchange of groups with methane, -26.4, -14.2
Cc1ccc(C(N)(O)CCl)cc1 + Cl ⇌ Cc1ccc(C(C)(N)O)cc1 + ClCl: reverse of the chlorination of a saturated carbon, 124.5, 121.1
CC(N)(O)c1ccc(CCl)cc1 + Cl ⇌ Cc1ccc(C(C)(N)O)cc1 + ClCl: reverse of the chlorination of a saturated carbon, 111.6, 107.8
Cc1ccc(C(C)(N)O)cc1Cl + Cl ⇌ Cc1ccc(C(C)(N)O)cc1 + ClCl: reverse of the chlorination of the aromatic ring, 124.7, 119.9
Cc1ccc(C(C)(N)O)cc1[N+](=O)[O-] + O ⇌ Cc1ccc(C(C)(N)O)cc1 + O[N+](=O)[O-]: reverse of the nitration of the aromatic ring with nitric acid, 121.6, 112.0
Cc1ccc(C(N)(O)CC(C)C)c([N+](=O)[O-])c1 + O ⇌ Cc1ccc(C(N)(O)CC(C)C)cc1 + O[N+](=O)[O-]: reverse of the nitration of the aromatic ring with nitric acid, 109.6, 99.5
Cc1ccc(C(N)(O)C(Cl)C(C)C)cc1 + Cl ⇌ Cc1ccc(C(N)(O)CC(C)C)cc1 + ClCl: reverse of the chlorination of a saturated carbon, 137.1, 132.1
Cc1ccc(C(N)=CC(C)C)cc1 + O ⇌ Cc1ccc(C(N)(O)CC(C)C)cc1: reverse of the loss of water, -36.0, 14.1
Cc1ccc(C(N)(O)CC(C)C)cc1Cl + Cl ⇌ Cc1ccc(C(N)(O)CC(C)C)cc1 + ClCl: reverse of the chlorination of the aromatic ring, 128.2, 122.3
Cc1ccc(C(N)(O)CC(C)C)c(Cl)c1 + Cl ⇌ Cc1ccc(C(N)(O)CC(C)C)cc1 + ClCl: reverse of the chlorination of the aromatic ring, 116.5, 111.7
Cc1ccc(C(N)(O)CC(C)C)cc1[N+](=O)[O-] + O ⇌ Cc1ccc(C(N)(O)CC(C)C)cc1 + O[N+](=O)[O-]: reverse of the nitration of the aromatic ring with nitric acid, 121.8, 111.3
Cc1ccc(C(N)(O)CC(C)CCl)cc1 + Cl ⇌ Cc1ccc(C(N)(O)CC(C)C)cc1 + ClCl: reverse of the chlorination of a saturated carbon, 124.1, 120.5
CC(C)CC(N)O + Cc1ccc(C)cc1 ⇌ Cc1ccc(C(N)(O)CC(C)C)cc1 + C: reverse of the exchange of groups with methane, -22.9, -8.3
Cc1ccc(C(N)(O)CC(N)=O)cc1[N+](=O)[O-] + O ⇌ Cc1ccc(C(N)(O)CC(N)=O)cc1 + O[N+](=O)[O-]: reverse of the nitration of the aromatic ring with nitric acid, 123.3, 112.9
NC(=O)CC(N)(O)c1ccc(CCl)cc1 + Cl ⇌ Cc1ccc(C(N)(O)CC(N)=O)cc1 + ClCl: reverse of the chlorination of a saturated carbon, 114.5, 108.2
Cc1ccc(C(N)=CC(N)=O)cc1 + O ⇌ Cc1ccc(C(N)(O)CC(N)=O)cc1: reverse of the loss of water, -17.6, 30.4
Cc1ccc(C(N)(O)C(Cl)C(N)=O)cc1 + Cl ⇌ Cc1ccc(C(N)(O)CC(N)=O)cc1 + ClCl: reverse of the chlorination of a saturated carbon, 110.2, 104.7
Cc1ccc(C(N)(O)CC(N)=O)c([N+](=O)[O-])c1 + O ⇌ Cc1ccc(C(N)(O)CC(N)=O)cc1 + O[N+](=O)[O-]: reverse of the nitration of the aromatic ring with nitric acid, 112.1, 102.3
CC(N)=O + Cc1ccc(C(C)(N)O)cc1 ⇌ Cc1ccc(C(N)(O)CC(N)=O)cc1 + C: reverse of the exchange of groups with methane, -26.0, -9.8
Cc1ccc(C(N)(O)CC(=O)O)cc1 + N ⇌ Cc1ccc(C(N)(O)CC(N)=O)cc1 + O: reverse of the hydrolysis of the C(=O)-N bond, -9.0, -10.1
Cc1ccc(C(N)(O)CC(N)=O)c(Cl)c1 + Cl ⇌ Cc1ccc(C(N)(O)CC(N)=O)cc1 + ClCl: reverse of the chlorination of the aromatic ring, 109.6, 105.2